Conformers (computed, gas phase, atoms numbered as in the SMILES, hydrogens last, machine-learned potential, ±0.1 kcal/mol)

**NC(=O)[C@@H]1CC[C@@H](/C=N\c2nnon2)C1**

conformer: shape | ΔE (kcal/mol)
1: H16-N1-C2-O3 173°; N1-C2-C4-C5 -160°; C6-C7-C8-N9 -140°; C8-N9-C10-N11 -53° | 0.00
2: H16-N1-C2-O3 172°; N1-C2-C4-C5 -157°; C6-C7-C8-N9 -138°; C8-N9-C10-N11 -54° | 0.01
3: H16-N1-C2-O3 -177°; N1-C2-C4-C5 -89°; C6-C7-C8-N9 -108°; C8-N9-C10-N11 52° | 0.14
4: H16-N1-C2-O3 179°; N1-C2-C4-C5 -96°; C6-C7-C8-N9 -108°; C8-N9-C10-N11 54° | 0.14
5: H16-N1-C2-O3 1°; N1-C2-C4-C5 -89°; C6-C7-C8-N9 -109°; C8-N9-C10-N11 56° | 0.77

**NC(=O)[C@@H]1CC[C@H](/C=N\c2nnon2)C1**

1: H16-N1-C2-O3 179°; N1-C2-C4-C5 -85°; C6-C7-C8-N9 104°; C8-N9-C10-N11 135° | 0.00
2: H16-N1-C2-O3 180°; N1-C2-C4-C5 -89°; C6-C7-C8-N9 107°; C8-N9-C10-N11 -61° | 0.52
3: H16-N1-C2-O3 1°; N1-C2-C4-C5 -92°; C6-C7-C8-N9 134°; C8-N9-C10-N11 54° | 0.72
4: H16-N1-C2-O3 2°; N1-C2-C4-C5 -101°; C6-C7-C8-N9 136°; C8-N9-C10-N11 53° | 1.08

**NC(=O)[C@@H]1CC[C@H](Cc2ccc3cccc(O)c3c2)C1**

1: H21-N1-C2-O3 169°; N1-C2-C4-C5 -178°; C6-C7-C8-C9 -87°; C7-C8-C9-C10 -107°; C15-C16-O17-H36 133°; hydrogen bond O17-H···O3 1.84 Å | 0.00
2: H21-N1-C2-O3 1°; N1-C2-C4-C5 -105°; C6-C7-C8-C9 -179°; C7-C8-C9-C10 94°; C15-C16-O17-H36 1° | 3.09
3: H21-N1-C2-O3 179°; N1-C2-C4-C5 -108°; C6-C7-C8-C9 65°; C7-C8-C9-C10 -89°; C15-C16-O17-H36 0° | 3.17
4: H21-N1-C2-O3 -2°; N1-C2-C4-C5 -151°; C6-C7-C8-C9 64°; C7-C8-C9-C10 74°; C15-C16-O17-H36 0° | 3.20

**NC(=O)[C@@H]1CC[C@@H](N(/C=N/OC=O)C(=O)c2csc(CCCl)c2)O1**

1: H25-N1-C2-O3 1°; N1-C2-C4-C5 -90°; C6-C7-N8-C9 50°; C7-N8-C9-N10 0°; C9-N10-O11-C12 -179° | 0.00
2: H25-N1-C2-O3 -176°; N1-C2-C4-C5 114°; C6-C7-N8-C9 55°; C7-N8-C9-N10 4°; C9-N10-O11-C12 -173° | 1.76
3: H25-N1-C2-O3 -4°; N1-C2-C4-C5 117°; C6-C7-N8-C9 65°; C7-N8-C9-N10 -7°; C9-N10-O11-C12 -175° | 1.78
4: H25-N1-C2-O3 -176°; N1-C2-C4-C5 119°; C6-C7-N8-C9 65°; C7-N8-C9-N10 -6°; C9-N10-O11-C12 -172° | 2.11
5: H25-N1-C2-O3 -176°; N1-C2-C4-C5 111°; C6-C7-N8-C9 58°; C7-N8-C9-N10 8°; C9-N10-O11-C12 171° | 2.41